# Effects of one substituent (computed, isolated molecules, 298.15 K, machine-learned potential, ±2 kJ/mol)

## Bond dissociation enthalpy

substituent: molecule; product; bond dissociation enthalpy (kJ/mol)
- dimethylamino: CC(=O)Nc1ccc(N(C)C)o1; CC(=O)Nc1[c]cc(N(C)C)o1 + [H]; 502
- ethyl: CCc1ccc(NC(C)=O)o1; CCc1c[c]c(NC(C)=O)o1 + [H]; 505
- phenyl: CC(=O)Nc1ccc(-c2ccccc2)o1; CC(=O)Nc1[c]cc(-c2ccccc2)o1 + [H]; 508
- cyclopropyl: CC(=O)Nc1ccc(C2CC2)o1; CC(=O)Nc1[c]cc(C2CC2)o1 + [H]; 508
- isopropyl: CC(=O)Nc1ccc(C(C)C)o1; CC(=O)Nc1[c]cc(C(C)C)o1 + [H]; 508
- vinyl: C=Cc1ccc(NC(C)=O)o1; C=Cc1c[c]c(NC(C)=O)o1 + [H]; 509
- methoxycarbonyl: COC(=O)c1ccc(NC(C)=O)o1; COC(=O)c1c[c]c(NC(C)=O)o1 + [H]; 510
- nitro: CC(=O)Nc1ccc([N+](=O)[O-])o1; CC(=O)Nc1[c]cc([N+](=O)[O-])o1 + [H]; 511

- tert-butyl: CC(C)(C)C(O)C(=O)CO; CC(C)(C)C(O)C(=O)[CH]O + [H]; 332
- chloromethyl: O=C(CO)C(O)CCl; O=C([CH]O)C(O)CCl + [H]; 332
- cyano: N#CC(O)C(=O)CO; N#CC(O)C(=O)[CH]O + [H]; 333
- difluoromethyl: O=C(CO)C(O)C(F)F; O=C([CH]O)C(O)C(F)F + [H]; 333
- mercapto: O=C(CO)C(O)S; O=C([CH]O)C(O)S + [H]; 335
- 2-oxopropyl: CC(=O)CC(O)C(=O)CO; CC(=O)CC(O)C(=O)[CH]O + [H]; 335
- 4-methylphenyl: Cc1ccc(C(O)C(=O)CO)cc1; Cc1ccc(C(O)C(=O)[CH]O)cc1 + [H]; 337
- carbamoyl: NC(=O)C(O)C(=O)CO; NC(=O)C(O)C(=O)[CH]O + [H]; 338

## Deprotonation enthalpy

substituent: molecule; product; deprotonation enthalpy (kJ/mol)
- methylsulfonyl: COC(=O)CC(O)CS(C)(=O)=O; COC(=O)[CH-]C(O)CS(C)(=O)=O; 1470
- cyano: COC(=O)CC(O)CC#N; COC(=O)[CH-]C(O)CC#N; 1479
- acetamido: COC(=O)CC(O)CNC(C)=O; COC(=O)[CH-]C(O)CNC(C)=O; 1495
- hydroxymethyl: COC(=O)CC(O)CCO; COC(=O)[CH-]C(O)CCO; 1498
- fluoro: COC(=O)CC(O)CF; COC(=O)[CH-]C(O)CF; 1500
- vinyl: C=CCC(O)CC(=O)OC; C=CCC(O)[CH-]C(=O)OC; 1519
- ethyl: CCCC(O)CC(=O)OC; CCCC(O)[CH-]C(=O)OC; 1522
- H: COC(=O)CC(C)O; COC(=O)[CH-]C(C)O; 1525